Effects of one substituent, calculated (isolated molecules, 298.15 K, from a machine-learned potential, ±0.6 kcal/mol)

**Bond dissociation enthalpy**

substituent: molecule | product | bond dissociation enthalpy (kcal/mol)
- acetyl: C=Cc1ccc2ccc(C(C)=O)nc2c1 | C=Cc1ccc2c[c]c(C(C)=O)nc2c1 + [H] | 115.2
- cyclopropyl: C=Cc1ccc2ccc(C3CC3)nc2c1 | C=Cc1ccc2c[c]c(C3CC3)nc2c1 + [H] | 113.0
- chloro: C=Cc1ccc2ccc(Cl)nc2c1 | C=Cc1ccc2c[c]c(Cl)nc2c1 + [H] | 114.7
- formyl: C=Cc1ccc2ccc(C=O)nc2c1 | C=Cc1ccc2c[c]c(C=O)nc2c1 + [H] | 115.4
- acetamido: C=Cc1ccc2ccc(NC(C)=O)nc2c1 | C=Cc1ccc2c[c]c(NC(C)=O)nc2c1 + [H] | 114.0
- nitro: C=Cc1ccc2ccc([N+](=O)[O-])nc2c1 | C=Cc1ccc2c[c]c([N+](=O)[O-])nc2c1 + [H] | 115.4
- isopropyl: C=Cc1ccc2ccc(C(C)C)nc2c1 | C=Cc1ccc2c[c]c(C(C)C)nc2c1 + [H] | 112.6
- aminomethyl: C=Cc1ccc2ccc(CN)nc2c1 | C=Cc1ccc2c[c]c(CN)nc2c1 + [H] | 112.8
- methylthio: C=Cc1ccc2ccc(SC)nc2c1 | C=Cc1ccc2c[c]c(SC)nc2c1 + [H] | 113.6
- dimethylamino: C=Cc1ccc2ccc(N(C)C)nc2c1 | C=Cc1ccc2c[c]c(N(C)C)nc2c1 + [H] | 110.6
- carboxy: C=Cc1ccc2ccc(C(=O)O)nc2c1 | C=Cc1ccc2c[c]c(C(=O)O)nc2c1 + [H] | 116.0
- bromo: C=Cc1ccc2ccc(Br)nc2c1 | C=Cc1ccc2c[c]c(Br)nc2c1 + [H] | 114.5
- cyano: C=Cc1ccc2ccc(C#N)nc2c1 | C=Cc1ccc2c[c]c(C#N)nc2c1 + [H] | 114.8
- fluoro: C=Cc1ccc2ccc(F)nc2c1 | C=Cc1ccc2c[c]c(F)nc2c1 + [H] | 115.1
- hydroxy: C=Cc1ccc2ccc(O)nc2c1 | C=Cc1ccc2c[c]c(O)nc2c1 + [H] | 114.8
- mercapto: C=Cc1ccc2ccc(S)nc2c1 | C=Cc1ccc2c[c]c(S)nc2c1 + [H] | 113.7
- acetoxy: C=Cc1ccc2ccc(OC(C)=O)nc2c1 | C=Cc1ccc2c[c]c(OC(C)=O)nc2c1 + [H] | 114.3
- methylsulfonyl: C=Cc1ccc2ccc(S(C)(=O)=O)nc2c1 | C=Cc1ccc2c[c]c(S(C)(=O)=O)nc2c1 + [H] | 115.9
- methoxycarbonyl: C=Cc1ccc2ccc(C(=O)OC)nc2c1 | C=Cc1ccc2c[c]c(C(=O)OC)nc2c1 + [H] | 115.0
- phenyl: C=Cc1ccc2ccc(-c3ccccc3)nc2c1 | C=Cc1ccc2c[c]c(-c3ccccc3)nc2c1 + [H] | 111.3
- ethyl: C=Cc1ccc2ccc(CC)nc2c1 | C=Cc1ccc2c[c]c(CC)nc2c1 + [H] | 112.8
- carbamoyl: C=Cc1ccc2ccc(C(N)=O)nc2c1 | C=Cc1ccc2c[c]c(C(N)=O)nc2c1 + [H] | 115.7
- ethynyl: C#Cc1ccc2ccc(C=C)cc2n1 | C#Cc1[c]cc2ccc(C=C)cc2n1 + [H] | 114.1
- methoxy: C=Cc1ccc2ccc(OC)nc2c1 | C=Cc1ccc2c[c]c(OC)nc2c1 + [H] | 114.6
- vinyl: C=Cc1ccc2ccc(C=C)nc2c1 | C=Cc1ccc2c[c]c(C=C)nc2c1 + [H] | 112.2
- trifluoromethyl: C=Cc1ccc2ccc(C(F)(F)F)nc2c1 | C=Cc1ccc2c[c]c(C(F)(F)F)nc2c1 + [H] | 114.4
- methyl: C=Cc1ccc2ccc(C)nc2c1 | C=Cc1ccc2c[c]c(C)nc2c1 + [H] | 112.7
- hydroxymethyl: C=Cc1ccc2ccc(CO)nc2c1 | C=Cc1ccc2c[c]c(CO)nc2c1 + [H] | 113.5
- tert-butyl: C=Cc1ccc2ccc(C(C)(C)C)nc2c1 | C=Cc1ccc2c[c]c(C(C)(C)C)nc2c1 + [H] | 111.7
- amino: C=Cc1ccc2ccc(N)nc2c1 | C=Cc1ccc2c[c]c(N)nc2c1 + [H] | 112.8
- H: C=Cc1ccc2cccnc2c1 | C=Cc1ccc2c[c]cnc2c1 + [H] | 113.4

substituent: molecule | product | bond dissociation enthalpy (kcal/mol)
- aminomethyl: COC(=O)CNC(=O)CCN | COC(=O)C[N]C(=O)CCN + [H] | 110.1
- isopropyl: COC(=O)CNC(=O)CC(C)C | COC(=O)C[N]C(=O)CC(C)C + [H] | 108.7
- acetamido: COC(=O)CNC(=O)CNC(C)=O | COC(=O)C[N]C(=O)CNC(C)=O + [H] | 111.0
- phenyl: COC(=O)CNC(=O)Cc1ccccc1 | COC(=O)C[N]C(=O)Cc1ccccc1 + [H] | 109.7
- mercapto: COC(=O)CNC(=O)CS | COC(=O)C[N]C(=O)CS + [H] | 109.5
- cyclopropyl: COC(=O)CNC(=O)CC1CC1 | COC(=O)C[N]C(=O)CC1CC1 + [H] | 109.0
- methyl: CCC(=O)NCC(=O)OC | CCC(=O)[N]CC(=O)OC + [H] | 108.3
- trifluoromethyl: COC(=O)CNC(=O)CC(F)(F)F | COC(=O)C[N]C(=O)CC(F)(F)F + [H] | 110.5
- methylsulfinyl: COC(=O)CNC(=O)CS(C)=O | COC(=O)C[N]C(=O)CS(C)=O + [H] | 114.5
- formyl: COC(=O)CNC(=O)CC=O | COC(=O)C[N]C(=O)CC=O + [H] | 109.5
- methylthio: COC(=O)CNC(=O)CSC | COC(=O)C[N]C(=O)CSC + [H] | 111.1
- nitro: COC(=O)CNC(=O)C[N+](=O)[O-] | COC(=O)C[N]C(=O)C[N+](=O)[O-] + [H] | 110.6
- dimethylamino: COC(=O)CNC(=O)CN(C)C | COC(=O)C[N]C(=O)CN(C)C + [H] | 113.2
- methoxycarbonyl: COC(=O)CNC(=O)CC(=O)OC | COC(=O)C[N]C(=O)CC(=O)OC + [H] | 110.9
- acetoxy: COC(=O)CNC(=O)COC(C)=O | COC(=O)C[N]C(=O)COC(C)=O + [H] | 109.5
- cyano: COC(=O)CNC(=O)CC#N | COC(=O)C[N]C(=O)CC#N + [H] | 110.6
- dimethoxyphosphoryloxy: COC(=O)CNC(=O)COP(=O)(OC)OC | COC(=O)C[N]C(=O)COP(=O)(OC)OC + [H] | 110.9
- ethynyl: C#CCC(=O)NCC(=O)OC | C#CCC(=O)[N]CC(=O)OC + [H] | 111.7
- bromo: COC(=O)CNC(=O)CBr | COC(=O)C[N]C(=O)CBr + [H] | 111.6
- chloro: COC(=O)CNC(=O)CCl | COC(=O)C[N]C(=O)CCl + [H] | 112.5
- vinyl: C=CCC(=O)NCC(=O)OC | C=CCC(=O)[N]CC(=O)OC + [H] | 109.5
- hydroperoxy: COC(=O)CNC(=O)COO | COC(=O)C[N]C(=O)COO + [H] | 111.2
- carboxy: COC(=O)CNC(=O)CC(=O)O | COC(=O)C[N]C(=O)CC(=O)O + [H] | 111.2
- carbamoyl: COC(=O)CNC(=O)CC(N)=O | COC(=O)C[N]C(=O)CC(N)=O + [H] | 111.1
- fluoro: COC(=O)CNC(=O)CF | COC(=O)C[N]C(=O)CF + [H] | 112.6
- acetyl: COC(=O)CNC(=O)CC(C)=O | COC(=O)C[N]C(=O)CC(C)=O + [H] | 109.9
- nitroamino: COC(=O)CNC(=O)CN[N+](=O)[O-] | COC(=O)C[N]C(=O)CN[N+](=O)[O-] + [H] | 109.4
- hydroxy: COC(=O)CNC(=O)CO | COC(=O)C[N]C(=O)CO + [H] | 109.7
- methoxy: COCC(=O)NCC(=O)OC | COCC(=O)[N]CC(=O)OC + [H] | 111.5
- sulfooxy: COC(=O)CNC(=O)COS(=O)(=O)O | COC(=O)C[N]C(=O)COS(=O)(=O)O + [H] | 111.6
- tert-butyl: COC(=O)CNC(=O)CC(C)(C)C | COC(=O)C[N]C(=O)CC(C)(C)C + [H] | 109.7
- benzyl: COC(=O)CNC(=O)CCc1ccccc1 | COC(=O)C[N]C(=O)CCc1ccccc1 + [H] | 106.8
- nitrooxy: COC(=O)CNC(=O)CO[N+](=O)[O-] | COC(=O)C[N]C(=O)CO[N+](=O)[O-] + [H] | 110.5
- amino: COC(=O)CNC(=O)CN | COC(=O)C[N]C(=O)CN + [H] | 109.3
- H: COC(=O)CNC(C)=O | COC(=O)C[N]C(C)=O + [H] | 108.8
- hydroxymethyl: COC(=O)CNC(=O)CCO | COC(=O)C[N]C(=O)CCO + [H] | 110.2
- ethyl: CCCC(=O)NCC(=O)OC | CCCC(=O)[N]CC(=O)OC + [H] | 108.8
- methylsulfonyl: COC(=O)CNC(=O)CS(C)(=O)=O | COC(=O)C[N]C(=O)CS(C)(=O)=O + [H] | 113.7

**Proton affinity**

substituent: molecule | product | proton affinity (kcal/mol)
- methylthio: CSCC(=O)c1cccc(C(C)C)c1 | CSCC(=[OH+])c1cccc(C(C)C)c1 | 213.6
- bromo: CC(C)c1cccc(C(=O)CBr)c1 | CC(C)c1cccc(C(=[OH+])CBr)c1 | 206.7
- hydroxy: CC(C)c1cccc(C(=O)CO)c1 | CC(C)c1cccc(C(=[OH+])CO)c1 | 209.7
- methylsulfonyl: CC(C)c1cccc(C(=O)CS(C)(=O)=O)c1 | CC(C)c1cccc(C(=[OH+])CS(C)(=O)=O)c1 | 207.9
- acetyl: CC(=O)CC(=O)c1cccc(C(C)C)c1 | CC(=O)CC(=[OH+])c1cccc(C(C)C)c1 | 216.7
- amino: CC(C)c1cccc(C(=O)CN)c1 | CC(C)c1cccc(C(=[OH+])CN)c1 | 220.0
- methyl: CCC(=O)c1cccc(C(C)C)c1 | CCC(=[OH+])c1cccc(C(C)C)c1 | 208.8
- phenyl: CC(C)c1cccc(C(=O)Cc2ccccc2)c1 | CC(C)c1cccc(C(=[OH+])Cc2ccccc2)c1 | 215.0
- carboxy: CC(C)c1cccc(C(=O)CC(=O)O)c1 | CC(C)c1cccc(C(=[OH+])CC(=O)O)c1 | 214.4
- formyl: CC(C)c1cccc(C(=O)CC=O)c1 | CC(C)c1cccc(C(=[OH+])CC=O)c1 | 212.5
- vinyl: C=CCC(=O)c1cccc(C(C)C)c1 | C=CCC(=[OH+])c1cccc(C(C)C)c1 | 212.7
- methoxycarbonyl: COC(=O)CC(=O)c1cccc(C(C)C)c1 | COC(=O)CC(=[OH+])c1cccc(C(C)C)c1 | 218.0
- fluoro: CC(C)c1cccc(C(=O)CF)c1 | CC(C)c1cccc(C(=[OH+])CF)c1 | 206.9
- nitro: CC(C)c1cccc(C(=O)C[N+](=O)[O-])c1 | CC(C)c1cccc(C(=[OH+])C[N+](=O)[O-])c1 | 202.7
- H: CC(=O)c1cccc(C(C)C)c1 | CC(=[OH+])c1cccc(C(C)C)c1 | 207.8
- carbamoyl: CC(C)c1cccc(C(=O)CC(N)=O)c1 | CC(C)c1cccc(C(=[OH+])CC(N)=O)c1 | 205.2
- ethyl: CCCC(=O)c1cccc(C(C)C)c1 | CCCC(=[OH+])c1cccc(C(C)C)c1 | 210.2
- cyano: CC(C)c1cccc(C(=O)CC#N)c1 | CC(C)c1cccc(C(=[OH+])CC#N)c1 | 200.0
- hydroxymethyl: CC(C)c1cccc(C(=O)CCO)c1 | CC(C)c1cccc(C(=[OH+])CCO)c1 | 215.9
- isopropyl: CC(C)CC(=O)c1cccc(C(C)C)c1 | CC(C)CC(=[OH+])c1cccc(C(C)C)c1 | 211.5
- acetoxy: CC(=O)OCC(=O)c1cccc(C(C)C)c1 | CC(=O)OCC(=[OH+])c1cccc(C(C)C)c1 | 212.7
- ethynyl: C#CCC(=O)c1cccc(C(C)C)c1 | C#CCC(=[OH+])c1cccc(C(C)C)c1 | 210.9
- mercapto: CC(C)c1cccc(C(=O)CS)c1 | CC(C)c1cccc(C(=[OH+])CS)c1 | 205.2
- cyclopropyl: CC(C)c1cccc(C(=O)CC2CC2)c1 | CC(C)c1cccc(C(=[OH+])CC2CC2)c1 | 215.0
- trifluoromethyl: CC(C)c1cccc(C(=O)CC(F)(F)F)c1 | CC(C)c1cccc(C(=[OH+])CC(F)(F)F)c1 | 202.1
- methoxy: COCC(=O)c1cccc(C(C)C)c1 | COCC(=[OH+])c1cccc(C(C)C)c1 | 216.0
- chloro: CC(C)c1cccc(C(=O)CCl)c1 | CC(C)c1cccc(C(=[OH+])CCl)c1 | 207.1
- tert-butyl: CC(C)c1cccc(C(=O)CC(C)(C)C)c1 | CC(C)c1cccc(C(=[OH+])CC(C)(C)C)c1 | 210.8
- aminomethyl: CC(C)c1cccc(C(=O)CCN)c1 | CC(C)c1cccc(C(=[OH+])CCN)c1 | 209.9